Computed positions (Å), a relaxed molecule. Atoms in the order of the SMILES, hydrogens last

# C[S@](=O)[C@@H]1COO1

Bonds of each atom but hydrogen, with their lengths:
C1: S2 1.791, H8 1.088, H9 1.087, H10 1.086
S2: C1 1.791, O3 1.486, C4 1.837
O3: S2 1.486
C4: S2 1.837, C5 1.505, O7 1.431, H11 1.087
C5: C4 1.505, O6 1.454, H12 1.088, H13 1.088
O6: C5 1.454, O7 1.497
O7: C4 1.431, O6 1.497

Angles: C1–S2–O3 108°, C1–S2–C4 98°, O3–S2–C4 103°, S2–C4–C5 115°, S2–C4–O7 114°, C5–C4–O7 90°, C4–C5–O6 88°, C5–O6–O7 90°, C4–O7–O6 90°

atom x y z
C1 -0.390 -1.464 0.832
S2 -0.366 0.214 1.459
O3 -1.716 0.798 1.245
C4 0.633 0.972 0.116
C5 0.059 0.799 -1.264
O6 1.087 -0.196 -1.523
O7 1.785 0.212 -0.263
H8 0.634 -1.818 0.733
H9 -0.927 -2.050 1.573
H10 -0.912 -1.494 -0.120
H11 0.883 1.974 0.456
H12 -0.947 0.391 -1.332
H13 0.179 1.662 -1.915